Conformers of O=S(=O)(c1ccncn1)[C@H]1CCC[C@H]2CCC[C@@H]3CNCC[C@@]231 (computed, gas phase, atoms numbered as in the SMILES, hydrogens last, ±0.004 eV)

conformer: shape | relative energy (eV)
- 1: O1-S2-C4-C5 108°; O1-S2-C10-C11 167° | 0.000
- 2: O1-S2-C4-C5 92°; O1-S2-C10-C11 40° | 0.009
- 3: O1-S2-C4-C5 -25°; O1-S2-C10-C11 -54° | 0.085
- 4: O1-S2-C4-C5 29°; O1-S2-C10-C11 -91° | 0.086
- 5: O1-S2-C4-C5 -21°; O1-S2-C10-C11 -57°; hydrogen bond N20-H···O3 2.12 Å | 0.106